## Calculated geometry (isolated molecules, Å, at the energy minimum)

### N#C[C@H]1CCCOC[C@@H]1NC(=O)Nc1ccc2ccncc2n1, C16H17N5O2

Rotational constants (GHz): 0.567, 0.126, 0.118

40
C16H17N5O2
C 1.935 -2.027 -2.097
H 2.677 -2.466 -0.122
C 2.724 -2.745 -1.168
H 1.222 -1.935 -5.422
C 0.425 -0.356 -2.518
C -0.097 2.401 1.898
C -1.856 -0.987 1.729
H -2.458 0.913 1.157
H -2.887 2.761 2.492
C 0.423 -0.663 -3.916
N 1.150 -1.006 -1.642
C -2.307 0.856 3.297
H -1.333 4.165 3.617
C 2.002 -2.406 -3.448
C 1.204 -1.677 -4.371
N -0.389 0.683 -2.112
H -1.622 0.485 4.062
C -1.794 0.468 1.901
O -0.058 2.571 3.299
H 0.888 2.656 1.506
N -1.881 -2.137 1.604
H -0.831 3.052 1.423
N 3.517 -3.740 -1.499
C 3.574 -4.095 -2.807
N -0.026 0.621 0.192
C -0.700 1.169 -0.837
C -2.510 2.363 3.436
C -0.361 0.931 1.571
C 2.851 -3.474 -3.795
H 0.587 -0.155 -0.035
H 0.332 0.357 2.188
O -1.543 2.048 -0.736
H 4.236 -4.917 -3.040
H -0.200 -0.087 -4.587
H 2.931 -3.797 -4.824
H -3.278 2.568 4.183
H -0.941 1.139 -2.818
C -1.245 3.102 3.861
H -1.103 3.011 4.936
H -3.259 0.346 3.443

### COC(=O)/C=C\[C@H](C=O)[S@](C)=O, C7H10O4S

Rotational constants (GHz): 1.468, 0.454, 0.422

22
C7H10O4S
H 0.221 -0.752 -1.053
H -3.805 -0.637 1.230
O 2.716 1.706 -0.769
H 0.774 2.503 -2.706
H -3.397 1.018 1.714
C -3.390 -0.023 2.025
H 2.152 -1.147 1.269
C 1.195 -0.835 0.868
C 2.329 -1.044 -1.349
O -1.510 0.085 0.211
H -0.391 1.180 -2.404
C 0.660 1.464 -2.407
H 3.285 -1.095 -0.805
C 1.160 -0.485 -0.578
H 0.276 -1.044 2.748
O -2.053 -0.440 2.326
O 2.243 -1.388 -2.502
H 1.247 0.812 -3.052
H -3.948 -0.155 2.944
C 0.156 -0.769 1.711
C -1.194 -0.329 1.305
S 1.273 1.374 -0.724

### CP(C)(=O)/C=C/Br, C4H8BrOP

Rotational constants (GHz): 3.717, 0.510, 0.510

15
C4H8BrOP
H 0.768 2.616 -0.212
C 1.173 0.548 -0.010
H -0.131 -1.629 1.554
H -1.762 -1.442 -1.364
C -0.837 -0.802 1.478
Br 3.283 2.436 -0.113
P -0.578 0.144 -0.031
H 1.926 -0.225 0.086
H -0.042 -1.878 -1.247
H -1.853 -1.192 1.481
H -0.709 -0.138 2.330
H -0.558 -0.549 -2.309
C 1.504 1.831 -0.116
C -0.745 -1.053 -1.363
O -1.439 1.333 -0.164

### COCC[C@H](F)OC(F)(F)F, C5H8F4O2

Rotational constants (GHz): 1.497, 0.728, 0.573

19
C5H8F4O2
H -1.048 0.612 -2.151
C 1.783 -1.283 1.401
H -0.345 -0.740 -1.248
C 0.598 1.162 -0.882
H 0.541 0.811 1.261
H 1.344 1.055 -1.669
O 1.756 -0.533 0.282
F 0.552 -1.582 1.828
C -0.618 0.319 -1.187
C 1.234 0.772 0.424
O -1.554 0.520 -0.151
H 0.315 2.211 -0.813
C -2.687 -0.304 -0.306
H -3.359 -0.089 0.519
H -2.408 -1.361 -0.280
F 2.276 1.616 0.696
F 2.410 -2.410 1.120
F 2.408 -0.682 2.409
H -3.197 -0.096 -1.251

### COC(=O)c1ccc(CN[C@]2([N+](=O)[O-])OCC[C@H]3CN[C@@H]32)nn1, C13H17N5O5

Rotational constants (GHz): 0.505, 0.122, 0.111

40
C13H17N5O5
O -3.279 -3.376 -0.472
C -3.690 0.812 -1.868
H -3.861 1.825 -1.514
H 0.671 -2.360 -0.099
H 5.667 3.609 2.747
C -1.329 0.140 -3.266
C 0.124 -1.870 0.704
C 4.803 4.014 2.228
N -1.033 -1.227 0.106
N -3.770 -0.252 -0.805
O -0.723 -1.984 -2.096
H -1.731 -0.873 0.745
H -3.194 -1.560 -2.399
H -1.846 -0.343 -4.097
H -0.144 -2.635 1.438
H 5.103 4.542 1.331
N 2.372 0.987 0.947
O 3.699 2.354 3.925
H -4.659 -0.731 -0.739
H 2.235 0.369 4.249
C -0.224 -0.770 -2.709
O 3.954 2.952 1.776
H 0.729 -1.485 3.373
H -4.332 0.591 -2.725
C 2.021 0.230 3.200
N -2.088 -3.248 -0.724
C 1.010 -0.833 1.340
N 1.586 0.024 0.489
C 1.206 -0.770 2.718
C -2.759 -0.989 -1.573
H 0.433 -1.135 -3.494
H 0.368 -0.226 -1.970
C 3.468 2.194 2.750
H -0.865 1.058 -3.630
H 4.258 4.671 2.900
C -1.614 -1.802 -1.038
O -1.251 -4.127 -0.652
H -1.656 0.791 -1.273
C -2.236 0.343 -2.081
C 2.580 1.092 2.260

### COC(=O)c1ccc(CN[C@]2([N+](=O)[O-])OCC[C@@H]3CN[C@@H]32)nn1, C13H17N5O5

Rotational constants (GHz): 0.738, 0.099, 0.096

40
C13H17N5O5
H -1.608 3.696 -2.493
C 1.062 4.339 -0.416
C -0.828 -1.542 0.072
O 0.157 -5.808 2.277
O -0.475 -6.339 0.191
O -1.316 1.445 2.110
H 3.234 4.267 -0.834
C 1.030 2.894 0.138
H 0.772 -7.878 0.814
C -0.447 -1.772 1.399
H 1.268 5.092 0.338
H 0.004 2.959 -2.517
H 1.391 2.814 1.164
N -1.003 2.379 1.395
H -0.521 -8.274 -0.355
N 0.010 0.732 -0.055
C -0.435 -4.054 0.794
H -0.907 -7.995 1.367
C -0.284 2.107 0.042
C -0.157 4.707 -1.244
H -1.271 -0.189 -1.500
C 2.293 3.890 -1.232
H 2.254 4.081 -2.304
H 0.049 -3.369 2.771
H -0.328 -0.936 2.073
H -0.924 5.152 -0.610
H 0.781 0.638 -0.707
N -0.987 -2.519 -0.819
N -0.792 -3.787 -0.456
C -0.217 -5.486 1.174
C -0.244 -3.076 1.775
O -1.217 2.568 -0.887
C -0.266 -7.713 0.536
C -1.097 -0.150 -0.425
H 2.810 1.977 -0.497
N 2.016 2.473 -0.879
H -2.006 0.222 0.046
C -0.734 3.467 -1.890
H 0.120 5.433 -2.010
O -1.187 3.558 1.651